**Geometry and vibrations of O=C(O)C/C(=N/O)C(=O)O, C4H5NO5, calculated (gas phase, Å, at the energy minimum)**

Frequencies (harmonic, cm-1): 46, 69, 85, 124, 266, 323, 326, 378, 414, 448, 513, 561, 604, 628, 657, 734, 773, 789, 828, 895, 953, 1085, 1166, 1193, 1212, 1264, 1322, 1412, 1428, 1452, 1536, 1620, 1765, 1822, 3077, 3131, 3448, 3765, 3771
Zero-point energy: 274.5 kJ/mol
Entropy at 298.15 K (vibrations below 60 cm^-1 counted as 60): 405.0 J/(mol K)
Rotational constants (GHz): 2.242, 0.942, 0.769

15
O=C(O)C/C(=N/O)C(=O)O
O -1.72 -0.97 -0.63
C -0.74 -0.90 -1.33
O -0.74 -1.23 -2.63
C 0.63 -0.46 -0.88
C 0.63 -0.05 0.56
N 1.29 -0.81 1.37
O 1.31 -0.50 2.69
C -0.11 1.15 0.98
O -0.26 1.50 2.14
O -0.59 1.86 -0.05
H -1.64 -1.51 -2.84
H 0.96 0.34 -1.53
H 1.32 -1.30 -1.00
H 0.73 0.28 2.83
H -1.06 2.61 0.32